Calculated conformers (isolated molecules, atoms numbered as in the SMILES, hydrogens last, ±0.1 kcal/mol)

C=C[C@@H]1CCC[C@@H]1C(C)=O

conformer: shape | ΔE (kcal/mol)
1: C1-C2-C3-C4 -126°; C6-C7-C8-C9 148° | 0.00
2: C1-C2-C3-C4 103°; C6-C7-C8-C9 -176° | 1.07
3: C1-C2-C3-C4 -135°; C6-C7-C8-C9 -19° | 1.93
4: C1-C2-C3-C4 -6°; C6-C7-C8-C9 -54° | 2.23
5: C1-C2-C3-C4 -119°; C6-C7-C8-C9 -49° | 3.01

C=C[C@@H]1CCC[C@H]1C(C)=O

1: C1-C2-C3-C4 -118°; C6-C7-C8-C9 -165° | 0.00
2: C1-C2-C3-C4 -124°; C6-C7-C8-C9 -160° | 0.92
3: C1-C2-C3-C4 -2°; C6-C7-C8-C9 -73° | 1.09
4: C1-C2-C3-C4 109°; C6-C7-C8-C9 -160° | 1.42

C=C[C@@H]1CCC[C@@H]1C(N)=O

1: C1-C2-C3-C4 -129°; C6-C7-C8-N9 149°; C7-C8-N9-H22 13° | 0.00
2: C1-C2-C3-C4 2°; C6-C7-C8-N9 149°; C7-C8-N9-H22 168° | 1.16
3: C1-C2-C3-C4 -123°; C6-C7-C8-N9 163°; C7-C8-N9-H22 13° | 1.28
4: C1-C2-C3-C4 105°; C6-C7-C8-N9 -176°; C7-C8-N9-H22 21° | 2.23

C=C[C@@H]1CCC[C@@H]1C=C

1: C1-C2-C3-C4 5°; C6-C7-C8-C9 126° | 0.00
2: C1-C2-C3-C4 0°; C6-C7-C8-C9 5° | 0.49
3: C1-C2-C3-C4 138°; C6-C7-C8-C9 111° | 1.73
4: C1-C2-C3-C4 -2°; C6-C7-C8-C9 2° | 2.48
5: C1-C2-C3-C4 109°; C6-C7-C8-C9 -141° | 3.35

C=C[C@@H]1CCC[C@H]1CN

1: C1-C2-C3-C4 -122°; C6-C7-C8-N9 -65°; C7-C8-N9-H23 -176° | 0.00
2: C1-C2-C3-C4 -116°; C6-C7-C8-N9 -172°; C7-C8-N9-H23 62° | 0.33
3: C1-C2-C3-C4 0°; C6-C7-C8-N9 177°; C7-C8-N9-H23 -176° | 1.06
4: C1-C2-C3-C4 -3°; C6-C7-C8-N9 -63°; C7-C8-N9-H23 -178° | 1.29
5: C1-C2-C3-C4 -1°; C6-C7-C8-N9 -61°; C7-C8-N9-H23 57° | 1.34

C=C[C@@H]1CCC[C@@H]1CO

1: C1-C2-C3-C4 -126°; C6-C7-C8-O9 -178°; C7-C8-O9-H23 74° | 0.00
2: C1-C2-C3-C4 2°; C6-C7-C8-O9 175°; C7-C8-O9-H23 68° | 0.66
3: C1-C2-C3-C4 -126°; C6-C7-C8-O9 64°; C7-C8-O9-H23 -178° | 1.19
4: C1-C2-C3-C4 -131°; C6-C7-C8-O9 163°; C7-C8-O9-H23 49° | 1.47
5: C1-C2-C3-C4 -126°; C6-C7-C8-O9 62°; C7-C8-O9-H23 176° | 1.49